# Computed dissociation curves (isolated molecules, molecules kept rigid in the shapes that they have in contact, zero with the same shapes far apart, ±0.4 kJ/mol)

## hydrosulfide ([SH-]) and hydrogen ([H][H]), S···H

distance (Å)  energy (kJ/mol)
2.44          -5
2.64          -8
2.84          -8
3.04          -8
3.24          -7
3.54          -6
3.84          -5
4.34          -3
4.84          -2
5.84          -1
6.84          -1
8.84          0

## methyl formate (COC=O) and carbon dioxide (O=C=O), O···C

distance (Å)  energy (kJ/mol)
2.41          -3
2.61          -12
2.81          -14
3.01          -13
3.21          -11
3.51          -8
3.81          -6
4.31          -3
4.81          -2
5.81          -1
6.81          0
8.81          0

## hydrosulfide ([SH-]) and hydrogen peroxide (OO), S···H

distance (Å)  energy (kJ/mol)
1.84          -109
2.04          -134
2.24          -140
2.44          -137
2.64          -128
2.94          -111
3.24          -95
3.74          -72
4.24          -54
5.24          -33
6.24          -22
8.24          -12

## FCCCCl and ammonia (N), C···N

distance (Å)  energy (kJ/mol)
3.06          -10
3.26          -15
3.46          -16
3.66          -15
3.86          -14
4.16          -11
4.46          -8
4.96          -5
5.46          -3
6.46          -2
7.46          -1
9.46          0